Enthalpies of isomers of C16H26N2O5S, computed (isolated molecules, 298.15 K, ±1.4 kJ/mol)

| isomer | enthalpy above the lowest of these (kJ/mol) |
| --- | --- |
| CC(=O)N[C@]1(C)CC[C@](C(=O)O)([N+](=O)[O-])CC[C@H]1C[C@@H]1CCCS1 | 11.3 |
| CC(=O)N[C@]1(C)CC[C@](C(=O)O)([N+](=O)[O-])CC[C@@H]1C[C@@H]1CCCS1 | 1.1 |
| CC(=O)N[C@]1(C)CC[C@@](C(=O)O)([N+](=O)[O-])CC[C@H]1C[C@H]1CCCS1 | 0.0 |